**Reaction thermochemistry (calculated, isolated molecules, 298.15 K, ±0.6 kcal/mol)**

{"reaction": "C=CCNC(=O)O + bromine, BrBr -> O=C(O)NCC(Br)CBr", "delta_h_kcal_per_mol": -30.2, "delta_g_kcal_per_mol": -18.5}
{"reaction": "C=CCNC(=O)O + water, O -> CC(O)CNC(=O)O", "delta_h_kcal_per_mol": -14.6, "delta_g_kcal_per_mol": -2.6}
{"reaction": "C=CN(C(=O)O)C(C)(C)C + hydrogen bromide, Br -> CC(Br)N(C(=O)O)C(C)(C)C", "delta_h_kcal_per_mol": -17.1, "delta_g_kcal_per_mol": -5.8}
{"reaction": "C=CN(C(=O)O)C(C)(C)C + bromine, BrBr -> CC(C)(C)N(C(=O)O)C(Br)CBr", "delta_h_kcal_per_mol": -27.8, "delta_g_kcal_per_mol": -15.8}
{"reaction": "C=CN(C(=O)O)c1ccc(OC)cc1 + nitric acid, O[N+](=O)[O-] -> C=CN(C(=O)O)c1ccc(OC)c([N+](=O)[O-])c1 + water, O", "delta_h_kcal_per_mol": -23.7, "delta_g_kcal_per_mol": -22.2}
{"reaction": "C=CN(C(=O)O)c1ccc(OC)cc1 + chlorine, ClCl -> C=CN(C(=O)O)c1ccc(OC)cc1Cl + hydrogen chloride, Cl", "delta_h_kcal_per_mol": -28.9, "delta_g_kcal_per_mol": -28.1}
{"reaction": "C=CN(C(N)=O)C(=O)O + hydrogen bromide, Br -> NC(=O)N(CCBr)C(=O)O", "delta_h_kcal_per_mol": -18.3, "delta_g_kcal_per_mol": -8.1}
{"reaction": "C=CN(C(N)=O)C(=O)O + bromine, BrBr -> NC(=O)N(C(=O)O)C(Br)CBr", "delta_h_kcal_per_mol": -26.3, "delta_g_kcal_per_mol": -14.2}